**Computed conformers (gas phase, atoms numbered as in the SMILES, hydrogens last, machine-learned potential, ±0.1 kcal/mol)**

**OCC[C@@H](O)[C@@H](O)[C@@H]1CO1**

{"conformer": "1", "shape": "H11-O1-C2-C3 176°; O1-C2-C3-C4 -61°; C2-C3-C4-O5 71°; C3-C4-O5-H17 -42°; C3-C4-C6-O7 61°; hydrogen bond O5-H···O1 1.95 Å; hydrogen bond O7-H···O10 2.14 Å", "delta_e_kcal_per_mol": 0.00}
{"conformer": "2", "shape": "H11-O1-C2-C3 176°; O1-C2-C3-C4 -60°; C2-C3-C4-O5 72°; C3-C4-O5-H17 -45°; C3-C4-C6-O7 -176°; hydrogen bond O5-H···O1 1.94 Å; hydrogen bond O7-H···O5 2.10 Å", "delta_e_kcal_per_mol": 0.86}
{"conformer": "3", "shape": "H11-O1-C2-C3 76°; O1-C2-C3-C4 58°; C2-C3-C4-O5 -68°; C3-C4-O5-H17 45°; C3-C4-C6-O7 50°; hydrogen bond O5-H···O1 2.00 Å; hydrogen bond O7-H···O10 2.15 Å", "delta_e_kcal_per_mol": 1.01}
{"conformer": "4", "shape": "H11-O1-C2-C3 39°; O1-C2-C3-C4 62°; C2-C3-C4-O5 173°; C3-C4-O5-H17 -65°; C3-C4-C6-O7 -175°; hydrogen bond O1-H···O10 1.95 Å; hydrogen bond O7-H···O5 2.11 Å", "delta_e_kcal_per_mol": 1.65}
{"conformer": "5", "shape": "H11-O1-C2-C3 38°; O1-C2-C3-C4 63°; C2-C3-C4-O5 169°; C3-C4-O5-H17 38°; C3-C4-C6-O7 -176°; hydrogen bond O1-H···O10 1.95 Å; hydrogen bond O7-H···O5 2.14 Å", "delta_e_kcal_per_mol": 2.30}

**OCC[C@@H](O)[C@H](O)[C@@H]1CO1**

{"conformer": "1", "shape": "H11-O1-C2-C3 -172°; O1-C2-C3-C4 65°; C2-C3-C4-O5 63°; C3-C4-O5-H17 179°; C3-C4-C6-O7 -70°; hydrogen bond O5-H···O10 2.07 Å; hydrogen bond O7-H···O5 2.12 Å", "delta_e_kcal_per_mol": 0.00}
{"conformer": "2", "shape": "H11-O1-C2-C3 -171°; O1-C2-C3-C4 -70°; C2-C3-C4-O5 -55°; C3-C4-O5-H17 102°; C3-C4-C6-O7 -85°; hydrogen bond O5-H···O7 2.05 Å; hydrogen bond O7-H···O1 1.84 Å", "delta_e_kcal_per_mol": 0.34}
{"conformer": "3", "shape": "H11-O1-C2-C3 -44°; O1-C2-C3-C4 70°; C2-C3-C4-O5 -57°; C3-C4-O5-H17 170°; C3-C4-C6-O7 -177°; hydrogen bond O1-H···O5 1.97 Å; hydrogen bond O5-H···O7 2.16 Å", "delta_e_kcal_per_mol": 0.50}
{"conformer": "4", "shape": "H11-O1-C2-C3 -176°; O1-C2-C3-C4 -52°; C2-C3-C4-O5 -176°; C3-C4-O5-H17 178°; C3-C4-C6-O7 -67°; hydrogen bond O5-H···O10 2.05 Å; hydrogen bond O7-H···O5 2.15 Å", "delta_e_kcal_per_mol": 0.79}
{"conformer": "5", "shape": "H11-O1-C2-C3 -77°; O1-C2-C3-C4 51°; C2-C3-C4-O5 45°; C3-C4-O5-H17 169°; C3-C4-C6-O7 -177°; hydrogen bond O5-H···O7 2.19 Å", "delta_e_kcal_per_mol": 0.81}

**CN(C)[C@@]1([C@@H](O)S(C)(=O)=O)C[C@@H]2[C@@H](NO)CNC[C@@H]21**

{"conformer": "1", "shape": "C1-N2-C4-C5 -107°; N2-C4-C5-O6 -34°; C4-C5-O6-H27 34°; C4-C5-S7-C8 -174°; C12-C13-N14-O15 -167°; hydrogen bond O6-H···N2 1.87 Å", "delta_e_kcal_per_mol": 0.00}
{"conformer": "2", "shape": "C1-N2-C4-C5 80°; N2-C4-C5-O6 171°; C4-C5-O6-H27 27°; C4-C5-S7-C8 -163°; C12-C13-N14-O15 178°; hydrogen bond O6-H···N17 1.69 Å", "delta_e_kcal_per_mol": 2.40}
{"conformer": "3", "shape": "C1-N2-C4-C5 -92°; N2-C4-C5-O6 177°; C4-C5-O6-H27 60°; C4-C5-S7-C8 95°; C12-C13-N14-O15 -53°; hydrogen bond O6-H···N17 1.77 Å", "delta_e_kcal_per_mol": 2.97}
{"conformer": "4", "shape": "C1-N2-C4-C5 -166°; N2-C4-C5-O6 -69°; C4-C5-O6-H27 -177°; C4-C5-S7-C8 -67°; C12-C13-N14-O15 -73°", "delta_e_kcal_per_mol": 4.70}
{"conformer": "5", "shape": "C1-N2-C4-C5 57°; N2-C4-C5-O6 -69°; C4-C5-O6-H27 74°; C4-C5-S7-C8 162°; C12-C13-N14-O15 -167°", "delta_e_kcal_per_mol": 6.12}